Electron affinities of radicals, calculated (isolated molecules, 298.15 K, machine-learned potential, ±2 kJ/mol)

radical: anion; electron affinity (kJ/mol)
- COCOC(=O)[C](N)Cl: COCOC(=O)[C-](N)Cl; 152
- [O]NC(=O)COC(F)(F)F: O=C(COC(F)(F)F)N[O-]; 208
- O=C([CH]OC(F)(F)F)NO: O=C([CH-]OC(F)(F)F)NO; 229
- O=C(COC(F)(F)F)[N]O: O=C(COC(F)(F)F)[N-]O; 278